Vibrations (computed, isolated molecules, harmonic)

CC(=O)N(C)Cc1ccc(C#N)cc1, C11H12N2O

Vibrational wavenumbers, cm⁻¹: 22, 42, 62, 73, 107, 128, 140, 200, 236, 244, 295, 354, 408, 419, 426, 456, 530, 548, 572, 592, 604, 655, 704, 745, 774, 832, 860, 874, 946, 978, 1000, 1006, 1038, 1044, 1058, 1127, 1155, 1165, 1199, 1216, 1232, 1240, 1306, 1326, 1350, 1384, 1397, 1443, 1454, 1468, 1479, 1488, 1501, 1508, 1541, 1546, 1613, 1660, 1717, 2280, 3025, 3053, 3055, 3086, 3125, 3136, 3173, 3178, 3178, 3193, 3208, 3210
Zero-point energy: 553 kJ/mol
Entropy at 298.15 K (vibrations below 60 cm^-1 counted as 60): 490.3 J/(mol K)
Rotational constants (GHz): 1.637, 0.336, 0.314

CC(=O)N(C)Cc1ccc(C)cc1, C11H15NO

Vibrational wavenumbers, cm⁻¹: 13, 24, 40, 58, 76, 113, 150, 202, 218, 269, 326, 341, 368, 414, 422, 476, 480, 571, 591, 607, 650, 718, 758, 768, 829, 854, 863, 942, 967, 994, 999, 1014, 1038, 1046, 1057, 1065, 1128, 1156, 1165, 1203, 1224, 1240, 1245, 1308, 1333, 1350, 1383, 1396, 1418, 1443, 1456, 1469, 1480, 1489, 1494, 1501, 1504, 1510, 1543, 1554, 1625, 1665, 1714, 3025, 3039, 3047, 3052, 3080, 3104, 3124, 3126, 3133, 3162, 3168, 3172, 3180, 3181, 3188
Zero-point energy: 629 kJ/mol
Entropy at 298.15 K (vibrations below 60 cm^-1 counted as 60): 491.7 J/(mol K)
Rotational constants (GHz): 1.751, 0.418, 0.386